# Enthalpies of isomers, computed (isolated molecules, 298.15 K)

## C8H9NO2 (±0.5 kcal/mol)

| isomer | relative enthalpy (kcal/mol) |
| --- | --- |
| COC(=O)c1ccncc1C | 9.3 |
| CC(=O)c1cnccc1CO | 17.4 |
| CCc1cnccc1C(=O)O | 0.0 |
| COc1ccncc1C(C)=O | 25.2 |

## C13H19ClN4O5 (±0.3 kcal/mol)

| isomer | relative enthalpy (kcal/mol) |
| --- | --- |
| CC(=O)[C@]1(OCn2cc(CCO)nn2)OCCC[C@@H]1/C(Cl)=N/O | 0.3 |
| CC(=O)[C@]1(OCn2cc(CCO)nn2)OCCC[C@@H]1/C(Cl)=N\O | 0.0 |

## C11H12N4S (±0.7 kcal/mol)

| isomer | relative enthalpy (kcal/mol) |
| --- | --- |
| C(=N\c1scc2c1CCCC2)/c1nc[nH]n1 | 21.0 |
| NCc1ccc(/C=N/c2c[nH]c(S)n2)cc1 | 15.7 |
| CCc1cc(Sc2nccc(N)n2)ccn1 | 0.0 |
| c1csc(NC[C@H]2Cc3cnnnc3C2)c1 | 59.5 |
| c1cc2nnsc2cc1/N=N/C1CCCC1 | 49.0 |
| c1ncc2cnnnc2c1C[C@H]1CCCS1 | 47.6 |
| CSc1cnccc1/C=C/Nc1cnc[nH]1 | 26.6 |
| c1cc(CNc2cnc[nH]2)c2c(c1)SCN2 | 13.3 |
| c1cnn(CSc2cc3c(nn2)CCC3)c1 | 43.0 |
| CSc1nncc([C@H](C)c2ccncc2)n1 | 34.5 |

## C15H13N3O4S (±0.3 kcal/mol)

| isomer | relative enthalpy (kcal/mol) |
| --- | --- |
| Cc1ccc(/C=N/O)c(C(=O)[C@H]2O[C@@H]2CC(=O)c2ncns2)c1 | 1.0 |
| Cc1ccc(/C=N/O)c(C(=O)[C@H]2O[C@H]2CC(=O)c2ncns2)c1 | 0.0 |
| Cc1ccc(/C=N\O)c(C(=O)[C@H]2O[C@@H]2CC(=O)c2ncns2)c1 | 1.9 |
| Cc1ccc(/C=N\O)c(C(=O)[C@H]2O[C@H]2CC(=O)c2ncns2)c1 | 2.3 |